Isomers (calculated, gas phase, 298.15 K, machine-learned potential, ±1.1 kJ/mol):

**C14H24N6O2S**

isomer: enthalpy above the lowest of these (kJ/mol)
CS[C@@]12CCCN(COc3ncc(N)nn3)[C@@H]1N[C@@H](CCO)C2: 0.0
CS[C@@]12CCCN(COc3ncc(N)nn3)[C@H]1N[C@H](CCO)C2: 9.3
CS[C@@]12CCCN(COc3ncc(N)nn3)[C@@H]1N[C@H](CCO)C2: 12.3
CS[C@@]12CCCN(COc3ncc(N)nn3)[C@H]1N[C@@H](CCO)C2: 16.7

**C8H10ClF**

FC/C=C/C=C/C=C/CCl: 0.0
FC/C=C/C=C\C=C\CCl: 5.7
FC/C=C/C=C/C=C\CCl: 6.1
FC/C=C/C=C\C=C/CCl: 13.4

**C5H13BO**

CC(C)(C)CBO: 0.0
COBCC(C)C: 57.0
CB(C)CCCO: 123.5
COCCB(C)C: 177.2
COCBC(C)C: 248.1

**C9H15N**

C=C(C)[C@@H]1C[N@@]1C1CCC1: 0.0
C=C(C)[C@@H]1C[N@]1C1CCC1: 10.7